Computed bond lengths and angles (gas phase, atoms numbered as in the SMILES, hydrogens last)

FC(F)(F)OC[C@@H](Br)CCl

bond: length (Å)
F1-C2: 1.337
C2-F3: 1.337
C2-F4: 1.318
C2-O5: 1.340
O5-C6: 1.431
C6-C7: 1.508
C7-Br8: 1.949
C7-C9: 1.513
C9-Cl10: 1.787

angle: value (degrees)
F1-C2-F3: 106.6
F1-C2-F4: 108.5
F1-C2-O5: 112.4
F3-C2-F4: 108.5
F3-C2-O5: 112.4
F4-C2-O5: 108.3
C2-O5-C6: 114.9
O5-C6-C7: 107.7
C6-C7-Br8: 110.3
C6-C7-C9: 114.3
Br8-C7-C9: 107.0
C7-C9-Cl10: 109.8

CC[C@@](C)(CN(O)CCO)c1coc(OCc2nc(Cl)ns2)n1

bond: length (Å)
C1-C2: 1.522
C2-C3: 1.543
C3-C4: 1.525
C3-C5: 1.536
C5-N6: 1.454
N6-O7: 1.425
N6-C8: 1.459
C8-C9: 1.515
C9-O10: 1.413
C3-C11: 1.496
C11:C12: 1.345
C12:O13: 1.388
O13:C14: 1.329
C14-O15: 1.323
O15-C16: 1.432
C16-C17: 1.498
C17:N18: 1.311
N18:C19: 1.362
C19-Cl20: 1.707
C19:N21: 1.305
N21:S22: 1.648
C14:N23: 1.291
N23:C11: 1.407
S22:C17: 1.716

angle: value (degrees)
C1-C2-C3: 115.0
C2-C3-C4: 111.1
C2-C3-C5: 105.8
C2-C3-C11: 109.0
C4-C3-C5: 109.7
C4-C3-C11: 110.2
C5-C3-C11: 110.9
C3-C5-N6: 115.3
C5-N6-O7: 109.0
C5-N6-C8: 111.8
O7-N6-C8: 107.9
N6-C8-C9: 109.8
C8-C9-O10: 110.7
C3-C11-C12: 130.4

O=C(O[C@@H]1CCSCS1)c1ccccc1

bond: length (Å)
O1=C2: 1.206
C2-O3: 1.349
O3-C4: 1.443
C4-C5: 1.521
C5-C6: 1.521
C6-S7: 1.807
S7-C8: 1.798
C8-S9: 1.805
C2-C10: 1.485
C10:C11: 1.394
C11:C12: 1.388
C12:C13: 1.392
C13:C14: 1.391
C14:C15: 1.389
S9-C4: 1.794
C15:C10: 1.394

angle: value (degrees)
O1-C2-O3: 123.5
O1-C2-C10: 124.5
O3-C2-C10: 112.1
C2-O3-C4: 115.6
O3-C4-C5: 109.6
O3-C4-S9: 108.1
C5-C4-S9: 115.0
C4-C5-C6: 114.2
C5-C6-S7: 113.7
C6-S7-C8: 97.8
S7-C8-S9: 114.9
C8-S9-C4: 99.3
C2-C10-C11: 117.8
C2-C10-C15: 122.0

Nc1ccc(-c2ccc(CCO)cc2)cc1

bond: length (Å)
N1-C2: 1.396
C2:C3: 1.396
C3:C4: 1.387
C4:C5: 1.397
C5-C6: 1.477
C6:C7: 1.399
C7:C8: 1.388
C8:C9: 1.396
C9-C10: 1.503
C10-C11: 1.526
C11-O12: 1.416
C9:C13: 1.394
C13:C14: 1.391
C5:C15: 1.397
C15:C16: 1.387
C16:C2: 1.396
C14:C6: 1.396

angle: value (degrees)
N1-C2-C3: 120.8
N1-C2-C16: 120.7
C3-C2-C16: 118.5
C2-C3-C4: 120.6
C3-C4-C5: 121.4
C4-C5-C6: 121.2
C4-C5-C15: 117.6
C6-C5-C15: 121.3
C5-C6-C7: 121.1
C5-C6-C14: 121.1
C7-C6-C14: 117.9
C6-C7-C8: 121.0
C7-C8-C9: 121.1
C8-C9-C10: 120.8

O/N=C\[C@@H]1C[C@@]23CCCC[C@@H]2CC[C@@H]3[C@H]1OC(F)(F)F

bond: length (Å)
O1-N2: 1.405
N2=C3: 1.276
C3-C4: 1.496
C4-C5: 1.569
C5-C6: 1.529
C6-C7: 1.541
C7-C8: 1.526
C8-C9: 1.523
C9-C10: 1.525
C10-C11: 1.525
C11-C12: 1.557
C12-C13: 1.559
C13-C14: 1.521
C14-C15: 1.508
C15-O16: 1.446
O16-C17: 1.333
C17-F18: 1.341
C17-F19: 1.321
C17-F20: 1.342
C15-C4: 1.545
C11-C6: 1.532
C14-C6: 1.529

angle: value (degrees)
O1-N2-C3: 110.5
N2-C3-C4: 125.7
C3-C4-C5: 113.9
C3-C4-C15: 112.7
C5-C4-C15: 106.1
C4-C5-C6: 103.3
C5-C6-C7: 109.5
C5-C6-C11: 122.3
C5-C6-C14: 101.2
C7-C6-C11: 110.0
C7-C6-C14: 113.0
C11-C6-C14: 100.1
C6-C7-C8: 111.4
C7-C8-C9: 110.6

F[C@@H](CC1CCC1)[C@@H]1CO1

bond: length (Å)
F1-C2: 1.392
C2-C3: 1.513
C3-C4: 1.512
C4-C5: 1.545
C5-C6: 1.544
C6-C7: 1.544
C2-C8: 1.502
C8-C9: 1.459
C9-O10: 1.434
C7-C4: 1.547
O10-C8: 1.423

angle: value (degrees)
F1-C2-C3: 108.7
F1-C2-C8: 109.7
C3-C2-C8: 112.2
C2-C3-C4: 112.6
C3-C4-C5: 118.7
C3-C4-C7: 118.6
C5-C4-C7: 88.1
C4-C5-C6: 88.3
C5-C6-C7: 88.2
C6-C7-C4: 88.2
C2-C8-C9: 122.5
C2-C8-O10: 116.4
C9-C8-O10: 59.7
C8-C9-O10: 58.9